Calculated acidities of COc1ccc(C(CC(C)=O)(OC)OC)cc1 (isolated molecules, 298.15 K, ±0.6 kcal/mol):

{"ion_formed": "COc1ccc(C([CH-]C(C)=O)(OC)OC)cc1", "atom": "C", "deprotonation_enthalpy_kcal_per_mol": 358.8}
{"ion_formed": "[CH2-]C(=O)CC(OC)(OC)c1ccc(OC)cc1", "atom": "C", "deprotonation_enthalpy_kcal_per_mol": 363.7}